## Computed bonds broken and formed (gas phase, 298.15 K, bond dissociation enthalpies in kJ/mol, machine-learned potential, ±2 kJ/mol)

C=CC(OC(=O)CSC)C(N)=O + hydrogen ([H][H]) -> C=CCOC(=O)CSC + formamide (NC=O): ΔH -4.9 kJ/mol
  broken: C-C in C=CC(OC(=O)CSC)C(N)=O 303.9, H-H in hydrogen ([H][H]) 435.4
  formed: C-H in C=CCOC(=O)CSC 351.6, C-H in formamide (NC=O) 392.6